Enthalpies of isomers, computed (isolated molecules, 298.15 K)

C5H10ClN (±0.7 kJ/mol):

isomer	relative enthalpy (kJ/mol)
NC/C=C/CCCl	0
NC/C=C\CCCl	6

C6H11NO2 (±0.8 kJ/mol):

isomer	relative enthalpy (kJ/mol)
NC[C@@H]1CC[C@@H](O)C1=O	0
NC[C@@H]1CC[C@H](O)C1=O	1

C10H15N3O3S (±1.1 kJ/mol):

isomer	relative enthalpy (kJ/mol)
O=[N+]([O-])[C@@H]1CCC[C@H](CCSc2ncon2)C1	0
O=[N+]([O-])[C@@H]1CCC[C@@H](CCSc2ncon2)C1	0

C6H12O4 (±0.8 kJ/mol):

isomer	relative enthalpy (kJ/mol)
COC[C@@H](O)[C@@H](O)[C@H]1CO1	0
COC[C@@H](O)[C@@H](O)[C@@H]1CO1	1
COC[C@@H](O)[C@H](O)[C@H]1CO1	3
COC[C@@H](O)[C@H](O)[C@@H]1CO1	3

C6H10F2S (±0.8 kJ/mol):

isomer	relative enthalpy (kJ/mol)
FC(F)[C@@H]1CC[C@H](S)C1	0
FC(F)[C@@H]1CC[C@@H](S)C1	1

C6H7NO3 (±1.9 kJ/mol):

isomer	relative enthalpy (kJ/mol)
N#CCC(=O)CCC(=O)O	0
C=C(/C=C/C(N)=O)C(=O)O	16
Nc1ccc(CC(=O)O)o1	31
C=C[C@@H](CC(=O)O)N=C=O	35
COC(=O)c1nc(C)co1	67
COc1cocc1C(N)=O	97
COC(=O)C=C=CC(N)=O	120
C#CN(CC(C)=O)C(=O)O	170
C#C[C@@H](CCC(=O)O)N=O	370
C=CCC(=C=O)C[N+](=O)[O-]	438
CC#CC/C(O)=C/[N+](=O)[O-]	458
C#C[C@@H]1CO[C@@H](ON=O)C1	471

C13H17F3N2OS (±1.3 kJ/mol):

isomer	relative enthalpy (kJ/mol)
FC(F)(F)O[C@@H]1NCC[C@H]1C[C@@H]1CCCc2sncc21	0
FC(F)(F)O[C@@H]1NCC[C@H]1C[C@H]1CCCc2sncc21	0
FC(F)(F)O[C@@H]1NCC[C@@H]1C[C@@H]1CCCc2sncc21	1
FC(F)(F)O[C@@H]1NCC[C@@H]1C[C@H]1CCCc2sncc21	3

C13H16O2 (±1 kJ/mol):

isomer	relative enthalpy (kJ/mol)
O=C(O)[C@@H]1CCCC[C@H]1c1ccccc1	0
O=C(O)[C@@H]1CCCC[C@@H]1c1ccccc1	9